# Bond strengths of CC(=O)OCC(C)(C)CN (computed, isolated molecules, 298.15 K, machine-learned potential, ±0.02 eV)

| bond | radicals formed | bond dissociation enthalpy (eV) |
| --- | --- | --- |
| C-C | C[C](C)COC(C)=O + [CH2]N | 3.556 |
| C-C | C[C](CN)COC(C)=O + [CH3] | 3.816 |
| C-N | [CH2]C(C)(C)COC(C)=O + [NH2] | 3.817 |
| C-C | [CH2]OC(C)=O + C[C](C)CN | 3.871 |
| C-O | CC([O])=O + [CH2]C(C)(C)CN | 3.962 |
| C-H | CC(=O)OCC(C)(C)[CH]N + [H] | 4.078 |
| C-C | [CH3] + CC(C)(CN)CO[C]=O | 4.094 |
| C-H | [CH2]C(=O)OCC(C)(C)CN + [H] | 4.275 |
| C-H | CC(=O)O[CH]C(C)(C)CN + [H] | 4.336 |
| C-O | C[C]=O + CC(C)(CN)C[O] | 4.347 |
| N-H | CC(=O)OCC(C)(C)C[NH] + [H] | 4.353 |
| C-H | [CH2]C(C)(CN)COC(C)=O + [H] | 4.441 |